## Isomers, computed (isolated molecules, 298.15 K)

### C12H14O (±2 kJ/mol)

isomer: enthalpy above the lowest of these (kJ/mol)
C=C(C)Cc1cccc(C(C)=O)c1: 0.0
C=Cc1cccc(CCC(C)=O)c1: 9.1
O=Cc1cccc(CCC2CC2)c1: 63.8
O=CCCc1cccc(C2CC2)c1: 71.3
C=C(C)c1cccc(/C=C/CO)c1: 73.2

### C9H15NO2 (±0.9 kJ/mol)

C=C(C)[C@@H]1COC(=O)[C@H]1N(C)C: 0.0
C=C(C)[C@@H]1COC(=O)[C@@H]1N(C)C: 5.4

### C5H9NO2 (±0.8 kJ/mol)

CC(=O)[C@@H]1O[C@H]1CN: 0.0
CC(=O)[C@@H]1O[C@@H]1CN: 8.0

### C7H12S2 (±0.8 kJ/mol)

C1C[C@@H]2CSCS[C@H]2C1: 0.0
C1C[C@@H]2CSCS[C@@H]2C1: 3.8